# Tautomeric equilibria, computed (isolated molecules, 298.15 K, machine-learned potential, ±0.5 kcal/mol)

tautomer A                 tautomer B                 ΔH (A to B) (kcal/mol)  ΔG (A to B) (kcal/mol)
C=CC1CCN(OC(C)=O)CC1       C=CC1CCN(OC(=C)O)CC1       22.3                    23.1
C=CN1CCC(C(C)=O)CC1        C=CN1CCC(C(=C)O)CC1        11.0                    11.8
C=CN1CCC(C(C)=O)CC1        C=CN1CCC(=C(C)O)CC1        11.2                    11.4
C=CN1CCC(C(N)=O)CC1        C=CN1CCC(=C(N)O)CC1        24.2                    24.4
C=CN1CCC(C(N)=O)CC1        C=CN1CCC(C(=N)O)CC1        11.5                    12.3
C=CN1CCC([N+](=O)[O-])CC1  C=CN1CCC(=[N+]([O-])O)CC1  12.0                    11.9
CC(=O)C1CCN(C#N)CC1        CC(O)=C1CCN(C#N)CC1        10.7                    10.8
CC(=O)C1CCN(C#N)CC1        C=C(O)C1CCN(C#N)CC1        10.7                    11.3
CC(=O)C1CCN(C(=O)O)CC1     C=C(O)C1CCN(C(=O)O)CC1     11.0                    11.5
CC(=O)C1CCN(C(=O)O)CC1     CC(O)=C1CCN(C(=O)O)CC1     11.1                    10.9
CC(=O)C1CCN(C(C)(C)C)CC1   C=C(O)C1CCN(C(C)(C)C)CC1   11.4                    11.9
CC(=O)C1CCN(C(C)(C)C)CC1   CC(O)=C1CCN(C(C)(C)C)CC1   11.2                    11.3
CC(=O)C1CCN(C(N)=O)CC1     C=C(O)C1CCN(C(=N)O)CC1     26.2                    26.7
CC(=O)C1CCN(C(N)=O)CC1     CC(O)=C1CCN(C(=N)O)CC1     26.6                    26.5
CC(=O)C1CCN(C(N)=O)CC1     CC(=O)C1CCN(C(=N)O)CC1     16.2                    16.3
CC(=O)C1CCN(C(N)=O)CC1     C=C(O)C1CCN(C(N)=O)CC1     11.1                    11.7